# Calculated tautomeric equilibria (gas phase, 298.15 K, ±3 kJ/mol)

tautomer A	tautomer B	ΔH (A to B) (kJ/mol)	ΔG (A to B) (kJ/mol)
COP(=O)(OC)OCC(=O)CSC	COP(=O)(OC)OCC(O)=CSC	28.3	27.6
COP(=O)(OC)OCC(=O)CSC	COP(=O)(OC)OC=C(O)CSC	38.3	38.0
CN(C)c1ccc2c(C(N)=O)c[nH]c2c1	CN(C)c1ccc2c(c1)N=CC2C(N)=O	46.9	44.3
CN(C)c1ccc2c(C(N)=O)c[nH]c2c1	CN(C)c1ccc2c(c1)N=CC2C(=N)O	97.5	96.9
CN(C)c1ccc2c(C(N)=O)c[nH]c2c1	CN(C)c1ccc2c(C(=N)O)c[nH]c2c1	46.7	46.1
CN(C)c1ccc2c(C(N)=O)c[nH]c2c1	CN(C)c1ccc2c(c1)N=CC2=C(N)O	94.4	92.9